Calculated bond strengths of C#CCC(=O)OO (gas phase, 298.15 K, some bonds left out, ±0.019 eV)

| bond | radicals formed | bond dissociation enthalpy (eV) |
| --- | --- | --- |
| C-C | [C]#C + [CH2]C(=O)OO | 5.103 |
| C-O | C#CC[C]=O + [O]O | 3.524 |
| O-O | C#CCC([O])=O + hydroxyl radical ([OH]) | 1.958 |
| C-H | [C]#CCC(=O)OO + hydrogen atom ([H]) | 5.817 |
| C-H | C#C[CH]C(=O)OO + hydrogen atom ([H]) | 3.700 |
| O-H | C#CCC(=O)O[O] + hydrogen atom ([H]) | 4.177 |